Isomers (calculated, gas phase, 298.15 K)

**C13H13F3OS (±0.3 kcal/mol)**

isomer: relative enthalpy (kcal/mol)
- C=CO[C@@H](/C=C\c1ccc(C(F)(F)F)cc1)SC: 1.4
- C=CO[C@@H](/C=C/c1ccc(C(F)(F)F)cc1)SC: 0.0

**C6H10O3S (±0.2 kcal/mol)**

- O=C(/C=C(/O)CCO)CS: 7.4
- O=C(/C=C(\O)CCO)CS: 0.0

**C6H11NO3 (±0.5 kcal/mol)**

- CNC(=O)[C@@H](CC=O)OC: 37.1
- CN(C)[C@@H](CC=O)C(=O)O: 33.9
- CC[C@@H](NC(C)=O)C(=O)O: 0.0

**C9H13NO3 (±0.2 kcal/mol)**

- CC(=O)NC(=O)/C=C\[C@@H](O)C1CC1: 1.6
- CC(=O)NC(=O)/C=C/[C@@H](O)C1CC1: 0.0